**Computed bond dissociation enthalpy by substituent (gas phase, 298.15 K, machine-learned potential, ±0.5 kcal/mol)**

| substituent | molecule | product | bond dissociation enthalpy (kcal/mol) |
| --- | --- | --- | --- |
| dimethylamino | CN(C)c1ccnc(O)c1 | CN(C)c1c[c]nc(O)c1 + [H] | 108.3 |
| amino | Nc1ccnc(O)c1 | Nc1c[c]nc(O)c1 + [H] | 108.5 |
| ethyl | CCc1ccnc(O)c1 | CCc1c[c]nc(O)c1 + [H] | 108.5 |
| methyl | Cc1ccnc(O)c1 | Cc1c[c]nc(O)c1 + [H] | 108.5 |
| isopropyl | CC(C)c1ccnc(O)c1 | CC(C)c1c[c]nc(O)c1 + [H] | 108.5 |
| cyclopropyl | Oc1cc(C2CC2)ccn1 | Oc1cc(C2CC2)c[c]n1 + [H] | 108.5 |
| H | 2-hydroxypyridine (Oc1ccccn1) | Oc1ccc[c]n1 + [H] | 108.5 |
| aminomethyl | NCc1ccnc(O)c1 | NCc1c[c]nc(O)c1 + [H] | 108.6 |
| mercapto | Oc1cc(S)ccn1 | Oc1cc(S)c[c]n1 + [H] | 108.6 |
| hydroxymethyl | OCc1ccnc(O)c1 | OCc1c[c]nc(O)c1 + [H] | 108.6 |
| tert-butyl | CC(C)(C)c1ccnc(O)c1 | CC(C)(C)c1c[c]nc(O)c1 + [H] | 108.6 |
| phenyl | Oc1cc(-c2ccccc2)ccn1 | Oc1cc(-c2ccccc2)c[c]n1 + [H] | 108.6 |
| bromo | Oc1cc(Br)ccn1 | Oc1cc(Br)c[c]n1 + [H] | 108.7 |
| benzyl | Oc1cc(Cc2ccccc2)ccn1 | Oc1cc(Cc2ccccc2)c[c]n1 + [H] | 108.7 |
| hydroxy | Oc1ccnc(O)c1 | Oc1c[c]nc(O)c1 + [H] | 108.8 |
| methylthio | CSc1ccnc(O)c1 | CSc1c[c]nc(O)c1 + [H] | 108.8 |
| acetamido | CC(=O)Nc1ccnc(O)c1 | CC(=O)Nc1c[c]nc(O)c1 + [H] | 108.8 |
| chloro | Oc1cc(Cl)ccn1 | Oc1cc(Cl)c[c]n1 + [H] | 108.8 |
| methoxy | COc1ccnc(O)c1 | COc1c[c]nc(O)c1 + [H] | 108.8 |
| vinyl | C=Cc1ccnc(O)c1 | C=Cc1c[c]nc(O)c1 + [H] | 108.8 |
| ethynyl | C#Cc1ccnc(O)c1 | C#Cc1c[c]nc(O)c1 + [H] | 108.9 |
| carbamoyl | NC(=O)c1ccnc(O)c1 | NC(=O)c1c[c]nc(O)c1 + [H] | 109.0 |
| fluoro | Oc1cc(F)ccn1 | Oc1cc(F)c[c]n1 + [H] | 109.0 |
| acetoxy | CC(=O)Oc1ccnc(O)c1 | CC(=O)Oc1c[c]nc(O)c1 + [H] | 109.0 |
| acetyl | CC(=O)c1ccnc(O)c1 | CC(=O)c1c[c]nc(O)c1 + [H] | 109.0 |
| methoxycarbonyl | COC(=O)c1ccnc(O)c1 | COC(=O)c1c[c]nc(O)c1 + [H] | 109.1 |
| methylsulfonyl | CS(=O)(=O)c1ccnc(O)c1 | CS(=O)(=O)c1c[c]nc(O)c1 + [H] | 109.1 |
| carboxy | O=C(O)c1ccnc(O)c1 | O=C(O)c1c[c]nc(O)c1 + [H] | 109.2 |
| formyl | O=Cc1ccnc(O)c1 | O=Cc1c[c]nc(O)c1 + [H] | 109.2 |
| trifluoromethyl | Oc1cc(C(F)(F)F)ccn1 | Oc1cc(C(F)(F)F)c[c]n1 + [H] | 109.2 |
| cyano | N#Cc1ccnc(O)c1 | N#Cc1c[c]nc(O)c1 + [H] | 109.3 |
| nitro | O=[N+]([O-])c1ccnc(O)c1 | O=[N+]([O-])c1c[c]nc(O)c1 + [H] | 109.6 |